Distorted molecules: calculated positions (Å), displacements from the relaxed shape (Å), forces (eV/Å, ±0.009) and work on the way back, half of force times distance (eV); atoms in the order of the SMILES, hydrogens last

# C[Si](C)(C)COCOCS(C)(=O)=O

atom x y z dx dy dz Fx Fy Fz work
C1 1.755 1.134 0.950 0.000 0.000 0.000 -1.696 0.107 1.670 0.000
Si2 1.033 1.598 -0.707 0.000 0.000 0.000 -0.064 0.016 0.074 0.000
C3 2.237 1.186 -2.072 0.000 0.000 0.000 0.019 0.013 0.000 0.000
C4 0.588 3.410 -0.737 0.000 0.000 0.000 0.004 -0.002 0.016 0.000
C5 -0.573 0.653 -1.001 0.000 0.000 0.000 0.003 0.004 -0.014 0.000
O6 -0.328 -0.765 -0.960 0.000 0.000 0.000 0.004 -0.025 -0.001 0.000
C7 -1.451 -1.512 -1.290 0.000 0.000 0.000 0.009 0.027 0.003 0.000
O8 -2.493 -1.414 -0.348 0.000 0.000 0.000 0.011 0.000 -0.018 0.000
C9 -2.361 -2.200 0.789 0.000 0.000 0.000 0.005 -0.013 0.018 0.000
S10 -1.357 -1.530 2.143 0.000 0.000 0.000 0.018 -0.032 -0.024 0.000
C11 0.289 -2.095 1.845 0.000 0.000 0.000 -0.023 -0.017 -0.004 0.000
O12 -1.375 -0.099 2.075 0.000 0.000 0.000 -0.014 0.029 0.014 0.000
O13 -1.841 -2.213 3.310 0.000 0.000 0.000 -0.006 -0.001 0.014 0.000
H14 2.550 1.829 1.226 0.000 0.000 0.000 -0.053 -0.008 0.069 0.000
H15 0.913 1.163 1.804 -0.076 0.003 0.077 1.864 -0.073 -1.883 0.143
H16 2.185 0.132 0.928 0.000 0.000 0.000 -0.055 -0.021 0.077 0.000
H17 1.851 1.488 -3.047 0.000 0.000 0.000 -0.003 -0.003 0.009 0.000
H18 2.429 0.113 -2.105 0.000 0.000 0.000 -0.002 -0.005 -0.002 0.000
H19 3.192 1.692 -1.921 0.000 0.000 0.000 -0.005 -0.004 -0.001 0.000
H20 1.473 4.029 -0.576 0.000 0.000 0.000 -0.001 -0.004 -0.007 0.000
H21 0.151 3.698 -1.694 0.000 0.000 0.000 -0.003 0.004 -0.007 0.000
H22 -0.131 3.651 0.047 0.000 0.000 0.000 0.005 -0.007 -0.005 0.000
H23 -1.317 0.916 -0.245 0.000 0.000 0.000 -0.003 0.003 0.006 0.000
H24 -0.987 0.914 -1.984 0.000 0.000 0.000 -0.006 -0.005 -0.007 0.000
H25 -1.119 -2.550 -1.379 0.000 0.000 0.000 -0.006 -0.003 0.006 0.000
H26 -1.888 -1.159 -2.225 0.000 0.000 0.000 -0.001 -0.001 -0.003 0.000
H27 -3.340 -2.290 1.257 0.000 0.000 0.000 -0.008 0.005 -0.003 0.000
H28 -1.968 -3.198 0.572 0.000 0.000 0.000 -0.001 -0.005 0.006 0.000
H29 0.298 -3.180 1.903 0.000 0.000 0.000 0.000 0.006 0.001 0.000
H30 0.891 -1.670 2.644 0.000 0.000 0.000 0.008 0.005 0.013 0.000
H31 0.616 -1.730 0.877 0.000 0.000 0.000 0.002 0.010 -0.015 0.000

Sum of the work: 0.143 eV. Energy above the relaxed shape: 0.160 eV

# C=COC/C=C\O

atom x y z dx dy dz Fx Fy Fz work
C1 0.629 0.998 2.345 0.000 0.000 0.000 -0.143 -0.248 -0.556 0.000
C2 1.027 0.002 1.554 0.000 0.000 0.000 -0.721 -0.761 -2.127 0.000
O3 0.474 -0.368 0.218 -0.051 -0.032 -0.122 2.597 0.500 4.577 0.353
C4 -0.546 0.471 -0.145 0.000 0.000 0.000 -1.080 0.343 -1.183 0.000
C5 -0.989 -0.011 -1.486 0.000 0.000 0.000 -0.590 0.459 -0.243 0.000
C6 -0.498 -1.026 -2.203 0.000 0.000 0.000 0.057 -0.013 0.061 0.000
O7 0.518 -1.860 -1.882 0.000 0.000 0.000 0.024 -0.161 -0.200 0.000
H8 -0.172 1.674 2.095 0.000 0.000 0.000 -0.015 0.020 0.000 0.000
H9 1.137 1.133 3.285 0.000 0.000 0.000 0.036 -0.041 0.003 0.000
H10 1.832 -0.664 1.826 0.000 0.000 0.000 -0.075 -0.091 -0.238 0.000
H11 -0.207 1.511 -0.198 0.000 0.000 0.000 0.032 0.043 -0.002 0.000
H12 -1.370 0.430 0.573 0.000 0.000 0.000 -0.051 -0.015 0.061 0.000
H13 -1.810 0.537 -1.926 0.000 0.000 0.000 -0.012 -0.051 -0.094 0.000
H14 -0.919 -1.265 -3.168 0.000 0.000 0.000 -0.010 0.006 -0.002 0.000
H15 0.843 -1.594 -1.013 0.000 0.000 0.000 -0.048 0.010 -0.056 0.000

Sum of the work: 0.353 eV. Energy above the relaxed shape: 0.381 eV